Computed electron affinities of radicals (gas phase, 298.15 K, from a machine-learned potential, ±0.03 eV)

| radical | anion | electron affinity (eV) |
| --- | --- | --- |
| [O]Cn1cnc(SCc2onnc2OC(F)(F)F)c1 | [O-]Cn1cnc(SCc2onnc2OC(F)(F)F)c1 | 3.289 |